Calculated enthalpies of homolysis (gas phase, 298.15 K, ±0.5 kcal/mol):

C=CC(Cl)OC(C)=N

bond	radicals formed	enthalpy of homolysis (kcal/mol)
C-O	C=C[CH]Cl + CC(=N)[O]	64.3
C-Cl	C=C[CH]OC(C)=N + chlorine atom ([Cl])	68.2
C-H	C=C[C](Cl)OC(C)=N + hydrogen atom ([H])	86.4
C-H	[CH2]C(=N)OC(Cl)C=C + hydrogen atom ([H])	96.1
C-C	C=CC(Cl)O[C]=N + methyl radical ([CH3])	96.5
C-O	C=CC([O])Cl + C[C]=N	96.9
N-H	C=CC(Cl)OC(C)=[N] + hydrogen atom ([H])	98.9
C-C	vinyl radical ([CH]=C) + CC(=N)O[CH]Cl	99.8
C-H	C=[C]C(Cl)OC(C)=N + hydrogen atom ([H])	109.8
C-H	[CH]=CC(Cl)OC(C)=N + hydrogen atom ([H])	111.9

OCC1COC(O)C1

bond	radicals formed	enthalpy of homolysis (kcal/mol)
C-C	[CH2]O + OC1C[CH]CO1	86.3
C-H	OCC1[CH]OC(O)C1 + hydrogen atom ([H])	93.6
C-O	hydroxyl radical ([OH]) + [CH2]C1COC(O)C1	95.5
C-H	O[CH]C1COC(O)C1 + hydrogen atom ([H])	96.7
C-H	OCC1CO[C](O)C1 + hydrogen atom ([H])	97.6
C-H	OC[C]1COC(O)C1 + hydrogen atom ([H])	98.2
C-O	OCC1C[CH]OC1 + hydroxyl radical ([OH])	99.9
C-H	OCC1[CH]C(O)OC1 + hydrogen atom ([H])	100.8
O-H	[O]CC1COC(O)C1 + hydrogen atom ([H])	106.2
O-H	[O]C1CC(CO)CO1 + hydrogen atom ([H])	106.6

COC(C)(CC#N)OC

bond	radicals formed	enthalpy of homolysis (kcal/mol)
C-C	CO[C](C)OC + [CH2]C#N	81.1
C-O	methyl radical ([CH3]) + COC(C)([O])CC#N	85.2
C-C	CO[C](CC#N)OC + methyl radical ([CH3])	89.6
C-O	methoxy radical (C[O]) + CO[C](C)CC#N	90.0
C-H	COC(C)([CH]C#N)OC + hydrogen atom ([H])	94.9
C-H	[CH2]OC(C)(CC#N)OC + hydrogen atom ([H])	96.9
C-H	[CH2]C(CC#N)(OC)OC + hydrogen atom ([H])	103.6
C-C	[CH2]C(C)(OC)OC + [C]#N	122.1

C=C(C)Cl

bond	radicals formed	enthalpy of homolysis (kcal/mol)
C-H	[CH2]C(=C)Cl + hydrogen atom ([H])	89.4
C-Cl	C=[C]C + chlorine atom ([Cl])	94.0
C-C	C=[C]Cl + methyl radical ([CH3])	101.4
C-H	[CH]=C(C)Cl + hydrogen atom ([H])	112.2

O=CCCCCCCO

bond	radicals formed	enthalpy of homolysis (kcal/mol)
C-C	[CH2]C=O + [CH2]CCCCO	83.4
C-C	formyl radical ([CH]=O) + [CH2]CCCCCO	84.5
C-C	[CH2]CCCCC=O + [CH2]O	87.0
C-C	[CH2]CC=O + [CH2]CCCO	89.7
C-C	[CH2]CCC=O + [CH2]CCO	89.7
C-C	[CH2]CCCC=O + [CH2]CO	90.0
C-H	O=[C]CCCCCCO + hydrogen atom ([H])	90.1
C-H	O=C[CH]CCCCCO + hydrogen atom ([H])	90.4
C-O	[CH2]CCCCCC=O + hydroxyl radical ([OH])	94.7
C-H	O=CCCCCC[CH]O + hydrogen atom ([H])	95.8
C-H	O=CCCCC[CH]CO + hydrogen atom ([H])	97.6
C-H	O=CCC[CH]CCCO + hydrogen atom ([H])	97.7
C-H	O=CCCC[CH]CCO + hydrogen atom ([H])	98.0
C-H	O=CC[CH]CCCCO + hydrogen atom ([H])	98.2
O-H	[O]CCCCCCC=O + hydrogen atom ([H])	105.4

OC1NCC2CCCC21

bond	radicals formed	enthalpy of homolysis (kcal/mol)
C-H	OC1N[CH]C2CCCC21 + hydrogen atom ([H])	93.1
C-O	hydroxyl radical ([OH]) + [CH]1NCC2CCCC12	93.1
C-H	O[C]1NCC2CCCC12 + hydrogen atom ([H])	94.1
N-H	OC1[N]CC2CCCC21 + hydrogen atom ([H])	96.3
C-H	OC1NCC2CC[CH]C21 + hydrogen atom ([H])	98.4
C-H	OC1NC[C]2CCCC21 + hydrogen atom ([H])	99.0
C-H	OC1NCC2C[CH]CC21 + hydrogen atom ([H])	99.1
C-H	OC1NCC2[CH]CCC21 + hydrogen atom ([H])	99.2
C-H	OC1NCC2CCC[C]21 + hydrogen atom ([H])	99.5
O-H	[O]C1NCC2CCCC21 + hydrogen atom ([H])	105.3

NCS(=O)(=O)NCO

bond	radicals formed	enthalpy of homolysis (kcal/mol)
C-S	[CH2]N + O=[S](=O)NCO	71.8
N-S	NC[S](=O)=O + [NH]CO	75.0
C-N	amino radical ([NH2]) + [CH2]S(=O)(=O)NCO	90.4
C-H	N[CH]S(=O)(=O)NCO + hydrogen atom ([H])	91.6
C-N	[NH]S(=O)(=O)CN + [CH2]O	91.9
C-O	[CH2]NS(=O)(=O)CN + hydroxyl radical ([OH])	96.2
C-H	NCS(=O)(=O)N[CH]O + hydrogen atom ([H])	96.8
N-H	[NH]CS(=O)(=O)NCO + hydrogen atom ([H])	104.0
N-H	NCS(=O)(=O)[N]CO + hydrogen atom ([H])	105.1
O-H	NCS(=O)(=O)NC[O] + hydrogen atom ([H])	108.0